Molecules in contact (computed, gas phase, best geometry found, against the relaxed molecules far apart, ±0.004 eV):

pair: interaction energy (eV)
O=CC[SiH2]O with Oc1ccccc1: -0.319

24
O=CC[SiH2]O and Oc1ccccc1, interaction energy -0.319 eV
O 1.95 -2.01 -1.19
C 1.39 -2.01 -0.11
C 1.44 -0.87 0.86
Si 2.47 0.56 0.21
O 2.12 0.87 -1.37
H 0.81 -2.90 0.19
H 1.82 -1.24 1.81
H 0.40 -0.56 1.06
H 3.90 0.21 0.37
H 2.17 1.79 0.95
H 2.21 0.06 -1.89
O -0.54 0.68 -2.32
C -1.14 0.57 -1.10
C -0.97 1.53 -0.11
C -1.58 1.36 1.13
C -2.38 0.25 1.38
C -2.56 -0.70 0.37
C -1.94 -0.55 -0.86
H 0.29 1.15 -2.20
H -0.35 2.40 -0.31
H -1.44 2.11 1.90
H -2.86 0.12 2.34
H -3.18 -1.57 0.55
H -2.06 -1.28 -1.65